**Conformers, computed (gas phase, atoms numbered as in the SMILES, hydrogens last, from a machine-learned potential, ±0.1 kcal/mol)**

C=Cc1ccc2ccc(Br)cc2c1Nc1cccc2ccccc12

conformer: shape, energy above the lowest (kcal/mol)
- 1: C1-C2-C3-C4 -31°; C12-C13-N14-C15 -76°; C13-N14-C15-C16 1°, 0.00
- 2: C1-C2-C3-C4 -143°; C12-C13-N14-C15 75°; C13-N14-C15-C16 -1°, 0.50
- 3: C1-C2-C3-C4 -22°; C12-C13-N14-C15 104°; C13-N14-C15-C16 2°, 0.57

CCN[C@](N)(OCC)c1ncon1

- 1: C1-C2-N3-C4 -176°; C2-N3-C4-N5 -61°; N3-C4-N5-H20 -59°; N3-C4-O6-C7 67°; C4-O6-C7-C8 -171°, 0.00
- 2: C1-C2-N3-C4 173°; C2-N3-C4-N5 54°; N3-C4-N5-H20 -63°; N3-C4-O6-C7 -52°; C4-O6-C7-C8 -169°, 0.59
- 3: C1-C2-N3-C4 -66°; C2-N3-C4-N5 -173°; N3-C4-N5-H20 60°; N3-C4-O6-C7 174°; C4-O6-C7-C8 163°, 2.87
- 4: C1-C2-N3-C4 177°; C2-N3-C4-N5 52°; N3-C4-N5-H20 46°; N3-C4-O6-C7 -48°; C4-O6-C7-C8 -170°, 2.92
- 5: C1-C2-N3-C4 177°; C2-N3-C4-N5 -179°; N3-C4-N5-H20 91°; N3-C4-O6-C7 68°; C4-O6-C7-C8 108°, 3.10